## Computed reaction thermochemistry (gas phase, 298.15 K, from a machine-learned potential, ±0.7 kcal/mol)

reaction: heat of reaction (kcal/mol) | ΔG (kcal/mol)
COc1cc(Cl)cc(C(=O)Nc2cnoc2)c1 + Cl -> COc1cccc(C(=O)Nc2cnoc2)c1 + ClCl: 28.7 | 28.2
O=[N+]([O-])c1nccc2sccc12 + O -> c1cc2sccc2cn1 + O[N+](=O)[O-]: 27.9 | 26.6
CC1CCN(N)C1 + CCC -> CC(C)C1CCN(N)C1 + C: -4.6 | -2.4